# Conformers, computed (isolated molecules, atoms numbered as in the SMILES, hydrogens last, ±0.4 kJ/mol)

## CO[C@H]1C[C@@H](S(N)(=O)=O)CC[C@](NN)(NC(C)=O)C1

| conformer | shape | relative energy (kJ/mol) |
| --- | --- | --- |
| 1 | C1-O2-C3-C4 62°; C4-C5-S6-N7 -62°; C5-S6-N7-H27 -116°; C11-C12-N13-N14 -173°; C12-N13-N14-H34 39°; hydrogen bond N14-H···O2 2.12 Å | 0.0 |
| 2 | C1-O2-C3-C4 80°; C4-C5-S6-N7 -61°; C5-S6-N7-H27 117°; C11-C12-N13-N14 -61°; C12-N13-N14-H34 154°; hydrogen bond N13-H···O18 2.25 Å | 1.0 |
| 3 | C1-O2-C3-C4 161°; C4-C5-S6-N7 66°; C5-S6-N7-H27 -116°; C11-C12-N13-N14 172°; C12-N13-N14-H34 -91°; hydrogen bond N14-H···O18 2.01 Å | 3.3 |
| 4 | C1-O2-C3-C4 76°; C4-C5-S6-N7 67°; C5-S6-N7-H27 -118°; C11-C12-N13-N14 -175°; C12-N13-N14-H34 -84° | 4.6 |
| 5 | C1-O2-C3-C4 150°; C4-C5-S6-N7 -60°; C5-S6-N7-H27 -118°; C11-C12-N13-N14 179°; C12-N13-N14-H34 154°; hydrogen bond N14-H···O2 2.30 Å | 5.2 |

## Cc1ccc([C@H]2C=C(OC(F)(F)F)C2)cc1

| conformer | shape | relative energy (kJ/mol) |
| --- | --- | --- |
| 1 | C4-C5-C6-C7 145°; C7-C8-O9-C10 1°; C8-O9-C10-F11 -61° | 0.0 |
| 2 | C4-C5-C6-C7 -37°; C7-C8-O9-C10 -3°; C8-O9-C10-F11 179° | 0.1 |

## CC(=O)NC1=C[C@H](CCl)C1

| conformer | shape | relative energy (kJ/mol) |
| --- | --- | --- |
| 1 | C1-C2-N4-C5 178°; C2-N4-C5-C6 1°; C6-C7-C8-Cl9 -170° | 0.0 |
| 2 | C1-C2-N4-C5 1°; C2-N4-C5-C6 -1°; C6-C7-C8-Cl9 -170° | 3.7 |
| 3 | C1-C2-N4-C5 -179°; C2-N4-C5-C6 179°; C6-C7-C8-Cl9 70° | 4.4 |
| 4 | C1-C2-N4-C5 178°; C2-N4-C5-C6 1°; C6-C7-C8-Cl9 71° | 4.5 |
| 5 | C1-C2-N4-C5 1°; C2-N4-C5-C6 0°; C6-C7-C8-Cl9 70° | 5.6 |

## O=[N+]([O-])c1ccc(/C=C(/O)CCCO)cc1

| conformer | shape | relative energy (kJ/mol) |
| --- | --- | --- |
| 1 | O1-N2-C4-C5 0°; C6-C7-C8-C9 -35°; C8-C9-O10-H20 -175°; C8-C9-C11-C12 106°; C9-C11-C12-C13 49°; hydrogen bond O10-H···O14 1.91 Å | 0.0 |
| 2 | O1-N2-C4-C5 179°; C6-C7-C8-C9 -145°; C8-C9-O10-H20 174°; C8-C9-C11-C12 -107°; C9-C11-C12-C13 -49°; hydrogen bond O10-H···O14 1.89 Å | 2.0 |
| 3 | O1-N2-C4-C5 180°; C6-C7-C8-C9 -140°; C8-C9-O10-H20 170°; C8-C9-C11-C12 -115°; C9-C11-C12-C13 -101°; hydrogen bond O10-H···O14 1.81 Å | 2.4 |
| 4 | O1-N2-C4-C5 0°; C6-C7-C8-C9 -140°; C8-C9-O10-H20 -175°; C8-C9-C11-C12 124°; C9-C11-C12-C13 100°; hydrogen bond O10-H···O14 1.76 Å | 3.3 |
| 5 | O1-N2-C4-C5 -179°; C6-C7-C8-C9 -132°; C8-C9-O10-H20 3°; C8-C9-C11-C12 110°; C9-C11-C12-C13 -59° | 9.6 |

## O=[N+]([O-])c1ccc(/C=C(\O)CCCO)cc1

| conformer | shape | relative energy (kJ/mol) |
| --- | --- | --- |
| 1 | O1-N2-C4-C5 0°; C6-C7-C8-C9 -179°; C8-C9-O10-H20 173°; C8-C9-C11-C12 -103°; C9-C11-C12-C13 -50°; hydrogen bond O10-H···O14 1.88 Å | 0.0 |
| 2 | O1-N2-C4-C5 -179°; C6-C7-C8-C9 4°; C8-C9-O10-H20 172°; C8-C9-C11-C12 -118°; C9-C11-C12-C13 -93°; hydrogen bond O10-H···O14 1.77 Å | 2.4 |
| 3 | O1-N2-C4-C5 179°; C6-C7-C8-C9 -141°; C8-C9-O10-H20 6°; C8-C9-C11-C12 99°; C9-C11-C12-C13 53° | 13.8 |
| 4 | O1-N2-C4-C5 -180°; C6-C7-C8-C9 180°; C8-C9-O10-H20 -176°; C8-C9-C11-C12 -111°; C9-C11-C12-C13 62° | 14.8 |

## COC(Cc1ccc(N)cc1)(OC)OC(C)=O

| conformer | shape | relative energy (kJ/mol) |
| --- | --- | --- |
| 1 | C1-O2-C3-C4 176°; O2-C3-C4-C5 -75°; C3-C4-C5-C6 -108°; C7-C8-N9-H25 -156°; O2-C3-O12-C13 -67° | 0.0 |
| 2 | C1-O2-C3-C4 64°; O2-C3-C4-C5 69°; C3-C4-C5-C6 -69°; C7-C8-N9-H25 27°; O2-C3-O12-C13 -59° | 4.4 |
| 3 | C1-O2-C3-C4 -71°; O2-C3-C4-C5 175°; C3-C4-C5-C6 68°; C7-C8-N9-H25 28°; O2-C3-O12-C13 -58° | 8.6 |
| 4 | C1-O2-C3-C4 58°; O2-C3-C4-C5 49°; C3-C4-C5-C6 -116°; C7-C8-N9-H25 28°; O2-C3-O12-C13 48° | 9.1 |
| 5 | C1-O2-C3-C4 -178°; O2-C3-C4-C5 178°; C3-C4-C5-C6 -173°; C7-C8-N9-H25 28°; O2-C3-O12-C13 68° | 10.9 |